Conformers of OC/C=C/[C@@H](O)c1ccc(F)cc1, calculated (isolated molecules, atoms numbered as in the SMILES, hydrogens last, from a machine-learned potential, ±0.1 kcal/mol):

conformer: shape, energy above the lowest (kcal/mol)
1: H14-O1-C2-C3 -59°; O1-C2-C3-C4 121°; C3-C4-C5-O6 118°; C4-C5-O6-H20 -52°; C4-C5-C7-C8 -98°, 0.00
2: H14-O1-C2-C3 -64°; O1-C2-C3-C4 -2°; C3-C4-C5-O6 119°; C4-C5-O6-H20 -47°; C4-C5-C7-C8 85°, 0.10
3: H14-O1-C2-C3 -60°; O1-C2-C3-C4 -5°; C3-C4-C5-O6 -132°; C4-C5-O6-H20 -177°; C4-C5-C7-C8 103°, 0.32
4: H14-O1-C2-C3 -178°; O1-C2-C3-C4 3°; C3-C4-C5-O6 119°; C4-C5-O6-H20 -46°; C4-C5-C7-C8 82°, 0.57
5: H14-O1-C2-C3 171°; O1-C2-C3-C4 126°; C3-C4-C5-O6 118°; C4-C5-O6-H20 -49°; C4-C5-C7-C8 82°, 0.67